Reaction enthalpies from bond strengths (calculated, isolated molecules, 298.15 K, bond dissociation enthalpies in kJ/mol, from a machine-learned potential, ±2 kJ/mol)

COC(=O)C(=O)P(C)C + S -> COC(=O)C(=O)S + CPC
Broken: C-P in COC(=O)C(=O)P(C)C 274.4, S-H in S 380.5
Formed: C-S in COC(=O)C(=O)S 312.7, P-H in CPC 335.3
ΔH = 654.9 - 648.0 = 6.9 kJ/mol

CC(=O)C(O)C(=O)CO + Cl -> O=C(CO)C(O)Cl + CC=O
Broken: C-C in CC(=O)C(O)C(=O)CO 275.2, Cl-H in Cl 431.1
Formed: C-Cl in O=C(CO)C(O)Cl 277.2, C-H in CC=O 372.9
ΔH = 706.3 - 650.1 = 56.2 kJ/mol